**Tautomeric equilibria, calculated (isolated molecules, 298.15 K, machine-learned potential, ±1.5 kJ/mol)**

tautomer A         tautomer B          ΔH (A to B) (kJ/mol)  ΔG (A to B) (kJ/mol)  B at equilibrium (%)
C=CC1CC(=O)OC1=O   C=Cc1cc(O)oc1O      131                   127                   <1
C=CC1CC(=O)OC1=O   C=CC1C=C(O)OC1=O    87                    86                    <1
C=CC1CC(=O)OC1=O   C=CC1=C(O)OC(=O)C1  59                    59                    <1
CC#CCC(N)=S        CC#CCC(=N)S         39                    38                    <1
CC#CCC(N)=S        CC#CC=C(N)S         38                    36                    <1
C#CCC(=O)CC        C#CC=C(O)CC         13                    16                    <1
C#CCC(=O)CC        C#CCC(O)=CC         43                    44                    <1
CCCC=N             CCC=CN              9                     9                     3
CC(=O)C(=O)CCl     CC(=O)C(O)=CCl      3                     7                     5
CC(=O)C(=O)CCl     C=C(O)C(O)=CCl      55                    60                    <1
CC(=O)C(=O)CCl     C=C(O)C(=O)CCl      22                    26                    <1
NC(=O)C1CC(N)C1    NC(O)=C1CC(N)C1     108                   108                   <1
NC(=O)C1CC(N)C1    N=C(O)C1CC(N)C1     49                    52                    <1
O=[N+]([O-])CC=CS  [O-][N+](O)=CC=CS   26                    23                    <1
O=[N+]([O-])CC=CS  [O-][N+](O)=CCC=S   53                    50                    <1
O=[N+]([O-])CC=CS  O=[N+]([O-])CCC=S   3                     1                     39
O=C(CC1CC1)NCO     OCNC(O)=CC1CC1      101                   101                   <1
O=C(CC1CC1)NCO     OCN=C(O)CC1CC1      61                    60                    <1
CC(C)CC(O)=CCl     CC(C)CC(=O)CCl      -25                   -27                   >99
CC(C)CC(O)=CCl     CC(C)C=C(O)CCl      12                    11                    1
CSCN=CCC=O         CSCN=CC=CO          -20                   -14                   >99
CSCN=CCC=O         CSCNC=CC=O          -39                   -35                   >99
COC(=O)CNC1CS1     COC(O)=CNC1CS1      117                   115                   <1
O=C(CO)NCCO        OCCN=C(O)CO         50                    53                    <1
O=C(CO)NCCO        O=CC(O)NCCO         80                    81                    <1
O=C(CO)NCCO        OC=C(O)NCCO         109                   110                   <1